## Enthalpies of isomers, calculated (gas phase, 298.15 K)

### C10H15N3O (±0.01 eV)

{"isomer": "O[C@H](c1cccnn1)[C@@H]1CCCCN1", "delta_h_relative_to_the_lowest_isomer_listed_ev": 0.000}
{"isomer": "O[C@H](c1cccnn1)[C@H]1CCCCN1", "delta_h_relative_to_the_lowest_isomer_listed_ev": 0.023}

### C13H17NO2 (±0.03 eV)

{"isomer": "CC(=O)Oc1cccc(/C=C/CN(C)C)c1", "delta_h_relative_to_the_lowest_isomer_listed_ev": 0.000}
{"isomer": "C=C(C)C/C(=N\\COc1ccccc1)OC", "delta_h_relative_to_the_lowest_isomer_listed_ev": 0.683}

### C8H7N5O3 (±0.03 eV)

{"isomer": "COC(=O)c1cc2c(ncn2C(N)=O)nn1", "delta_h_relative_to_the_lowest_isomer_listed_ev": 0.000}
{"isomer": "O=C(Oc1nnco1)N1CCc2nc[nH]c21", "delta_h_relative_to_the_lowest_isomer_listed_ev": 1.132}
{"isomer": "CC(=O)Nc1cc([N+](=O)[O-])nc2n[nH]cc12", "delta_h_relative_to_the_lowest_isomer_listed_ev": 2.572}
{"isomer": "C#C/C=C/n1nnc(/C(=C\\OC)[N+](=O)[O-])n1", "delta_h_relative_to_the_lowest_isomer_listed_ev": 7.189}

### C6H8O2S2 (±0.009 eV)

{"isomer": "C=C[C@H](S)S/C=C/C(=O)O", "delta_h_relative_to_the_lowest_isomer_listed_ev": 0.000}
{"isomer": "C=C[C@H](S)S/C=C\\C(=O)O", "delta_h_relative_to_the_lowest_isomer_listed_ev": 0.003}